Conformers (computed, gas phase, atoms numbered as in the SMILES, hydrogens last, ±0.1 kcal/mol)

CC(=O)c1nc(C(N)=O)c[nH]1:

conformer,shape,ΔE (kcal/mol)
1,C1-C2-C4-N5 0°; N5-C6-C7-N8 0°; C6-C7-N8-H15 -180°,0.00
2,C1-C2-C4-N5 -180°; N5-C6-C7-N8 -1°; C6-C7-N8-H15 179°,7.24

18
CC(=O)c1nc(C(N)=O)c[nH]1 conformer 1, 0.00 kcal/mol
C -1.5766 1.7531 1.7583
C -0.1234 1.8019 1.4003
O 0.6517 2.6388 1.8244
C 0.3803 0.7671 0.4809
N -0.2977 -0.2119 -0.0839
C 0.6207 -0.8903 -0.8408
C 0.2844 -2.0781 -1.6552
N -1.0187 -2.4332 -1.5944
O 1.1266 -2.6638 -2.3129
C 1.8628 -0.3103 -0.7275
N 1.6904 0.7404 0.1157
H -1.8112 0.7922 2.2139
H -2.1806 1.8319 0.8556
H -1.8045 2.5646 2.4412
H -1.3276 -3.2322 -2.1140
H -1.6545 -1.9042 -1.0267
H 2.8044 -0.5710 -1.1729
H 2.3735 1.4051 0.4379

18
CC(=O)c1nc(C(N)=O)c[nH]1 conformer 2, 7.24 kcal/mol
C 2.1238 1.6858 -1.7297
C 0.7869 0.9849 -1.7727
O 0.1115 0.9422 -2.7743
C 0.3298 0.3420 -0.5185
N -0.7959 -0.3172 -0.3485
C -0.7901 -0.7256 0.9554
C -1.8918 -1.5114 1.5559
N -2.9034 -1.7675 0.6989
O -1.8593 -1.8761 2.7186
C 0.3543 -0.3102 1.5910
N 1.0577 0.3675 0.6430
H 2.1132 2.4880 -0.9904
H 2.9166 0.9853 -1.4632
H 2.3300 2.1044 -2.7088
H -3.6841 -2.3080 1.0182
H -2.8451 -1.4438 -0.2499
H 0.6947 -0.4459 2.6004
H 1.9513 0.8058 0.7745

O/N=C/c1nncc(B(O)O)c1S:

conformer,shape,ΔE (kcal/mol)
1,H14-O1-N2-C3 -179°; N2-C3-C4-N5 -163°; C7-C8-B9-O10 -29°; C8-B9-O10-H17 175°; C8-B9-O11-H18 2°,0.00
2,H14-O1-N2-C3 179°; N2-C3-C4-N5 45°; C7-C8-B9-O10 -163°; C8-B9-O10-H17 -1°; C8-B9-O11-H18 -178°,2.97
3,H14-O1-N2-C3 -179°; N2-C3-C4-N5 -46°; C7-C8-B9-O10 -33°; C8-B9-O10-H17 -6°; C8-B9-O11-H18 3°,6.43

19
O/N=C/c1nncc(B(O)O)c1S conformer 1, 0.00 kcal/mol
O 2.8739 -3.0592 1.4578
N 1.8642 -2.1688 1.1129
C 2.1887 -1.4891 0.0829
C 1.2597 -0.5040 -0.4688
N 1.5867 -0.1480 -1.7160
N 0.8422 0.7088 -2.3963
C -0.2673 1.1689 -1.8257
C -0.6983 0.8621 -0.5286
B -2.1112 1.4118 -0.0960
O -2.5272 2.5605 -0.6855
O -2.9501 0.7744 0.7647
C 0.1387 0.0251 0.2071
S -0.1287 -0.3448 1.9146
H 2.5102 -3.5097 2.2238
H 3.1255 -1.6430 -0.4420
H -0.8538 1.8366 -2.4412
H -3.4214 2.7952 -0.4269
H -2.5944 -0.0460 1.1155
H -0.8375 0.7693 2.1475

19
O/N=C/c1nncc(B(O)O)c1S conformer 2, 2.97 kcal/mol
O 1.3239 2.8270 -3.3211
N 1.0864 2.5457 -1.9781
C 0.3263 1.5272 -1.8686
C -0.0831 1.0748 -0.5282
N -0.4766 2.0257 0.3201
N -0.8933 1.6983 1.5384
C -0.9219 0.4168 1.8864
C -0.5157 -0.6555 1.0762
B -0.5403 -2.1038 1.7114
O 0.1103 -3.1858 1.2179
O -1.2501 -2.2294 2.8624
C -0.0749 -0.2912 -0.1894
S 0.4378 -1.5084 -1.3754
H 1.8847 3.6051 -3.2761
H -0.0229 0.9915 -2.7475
H -1.2800 0.2243 2.8878
H 0.5952 -3.0071 0.4062
H -1.2030 -3.1205 3.2157
H 1.4972 -0.8348 -1.8380

19
O/N=C/c1nncc(B(O)O)c1S conformer 3, 6.43 kcal/mol
O -1.7363 3.3614 -2.4548
N -1.2788 2.0556 -2.3113
C -1.2046 1.7446 -1.0764
C -0.7768 0.3857 -0.7030
N -1.3420 -0.6133 -1.3843
N -1.0374 -1.8711 -1.0938
C -0.1990 -2.1108 -0.0904
C 0.4454 -1.1403 0.6882
B 1.4611 -1.6166 1.8125
O 1.2554 -2.7808 2.4803
O 2.5830 -0.9372 2.1405
C 0.1504 0.1726 0.3340
S 0.8995 1.5259 1.1919
H -1.7614 3.4711 -3.4086
H -1.4586 2.4625 -0.3004
H -0.0079 -3.1639 0.0768
H 0.4262 -3.2111 2.2750
H 2.6853 -0.1102 1.6642
H 0.8965 2.3760 0.1594

O/N=C\c1nncc(B(O)O)c1S:

conformer,shape,ΔE (kcal/mol)
1,H14-O1-N2-C3 5°; N2-C3-C4-N5 -8°; C7-C8-B9-O10 164°; C8-B9-O10-H17 2°; C8-B9-O11-H18 178°; hydrogen bond O1-H···N5 1.72 Å,0.00
2,H14-O1-N2-C3 0°; N2-C3-C4-N5 0°; C7-C8-B9-O10 178°; C8-B9-O10-H17 180°; C8-B9-O11-H18 180°; hydrogen bond O1-H···N5 1.71 Å,1.63
3,H14-O1-N2-C3 180°; N2-C3-C4-N5 128°; C7-C8-B9-O10 34°; C8-B9-O10-H17 6°; C8-B9-O11-H18 -4°,4.89

19
O/N=C\c1nncc(B(O)O)c1S conformer 1, 0.00 kcal/mol
O -2.9023 -1.7608 2.3444
N -1.8079 -1.3435 3.0254
C -0.8213 -0.8257 2.3692
C -0.6840 -0.6031 0.9291
N -1.6420 -1.1223 0.1547
N -1.6001 -1.0330 -1.1686
C -0.5774 -0.3984 -1.7190
C 0.4624 0.2349 -1.0112
B 1.5308 1.0327 -1.8711
O 2.4021 1.9486 -1.3884
O 1.5097 0.7733 -3.2031
C 0.3961 0.1247 0.3692
S 1.6716 0.8132 1.3934
H -2.7217 -1.6577 1.3790
H 0.0046 -0.5499 3.0070
H -0.5866 -0.3659 -2.7988
H 2.3452 2.0675 -0.4347
H 2.1561 1.2973 -3.6815
H 0.8649 1.3682 2.3050

19
O/N=C\c1nncc(B(O)O)c1S conformer 2, 1.63 kcal/mol
O 0.4398 -0.4431 4.2529
N 1.2604 -1.2489 3.5324
C 1.2105 -1.1972 2.2420
C 0.3699 -0.3659 1.3781
N -0.4680 0.4695 1.9905
N -1.2770 1.2778 1.3136
C -1.2252 1.2293 -0.0066
C -0.3900 0.3912 -0.7712
B -0.5312 0.5283 -2.3321
O 0.2518 -0.2132 -3.1712
O -1.4645 1.4182 -2.7654
C 0.4482 -0.4500 -0.0423
S 1.5859 -1.6080 -0.7005
H -0.0976 0.0913 3.6194
H 1.9061 -1.8792 1.7748
H -1.9000 1.9074 -0.5081
H 0.1037 -0.0736 -4.1078
H -1.5526 1.5130 -3.7140
H 1.3300 -1.3468 -1.9848

19
O/N=C\c1nncc(B(O)O)c1S conformer 3, 4.89 kcal/mol
O 0.3580 3.0107 -0.5564
N 1.6102 3.0311 0.0635
C 2.0462 1.8512 0.2810
C 1.3916 0.5719 -0.0719
N 2.2072 -0.2398 -0.7507
N 1.7870 -1.4282 -1.1577
C 0.5408 -1.7905 -0.8661
C -0.3772 -1.0361 -0.1258
B -1.8389 -1.6142 0.0872
O -2.0560 -2.9488 0.2122
O -2.9417 -0.8308 0.1102
C 0.0881 0.2049 0.3066
S -0.8608 1.2904 1.3334
H 0.1561 3.9447 -0.6488
H 3.0401 1.8059 0.7031
H 0.2628 -2.7591 -1.2637
H -1.2583 -3.4754 0.2468
H -2.7408 0.1060 0.0432
H -1.4142 0.3061 2.0540

C=C(CO/C=C/[C@@H]1CO1)C(F)F:

conformer,shape,ΔE (kcal/mol)
1,C1-C2-C3-O4 12°; C2-C3-O4-C5 79°; C3-O4-C5-C6 -4°; C5-C6-C7-C8 -159°; C1-C2-C10-F11 127°,0.00
2,C1-C2-C3-O4 -11°; C2-C3-O4-C5 -80°; C3-O4-C5-C6 4°; C5-C6-C7-C8 72°; C1-C2-C10-F11 115°,0.81
3,C1-C2-C3-O4 14°; C2-C3-O4-C5 79°; C3-O4-C5-C6 -3°; C5-C6-C7-C8 74°; C1-C2-C10-F11 127°,0.90
4,C1-C2-C3-O4 -124°; C2-C3-O4-C5 -177°; C3-O4-C5-C6 -2°; C5-C6-C7-C8 -37°; C1-C2-C10-F11 -123°,1.85
5,C1-C2-C3-O4 -135°; C2-C3-O4-C5 74°; C3-O4-C5-C6 2°; C5-C6-C7-C8 72°; C1-C2-C10-F11 -132°,3.14

CC[C@@H]([C@@H]1C[C@@H](S)[C@H]2CCCC[C@H]12)[N@]1[C@H](NC)[C@H]1NO:

conformer,shape,ΔE (kcal/mol)
1,C1-C2-C3-C4 130°; C2-C3-C4-C5 -171°; C5-C6-S7-H31 -59°; C2-C3-N14-C15 126°; N14-C15-N16-C17 -152°; C6 on C8 equatorial; C4 on C13 equatorial,0.00
2,C1-C2-C3-C4 -65°; C2-C3-C4-C5 62°; C5-C6-S7-H31 55°; C2-C3-N14-C15 148°; N14-C15-N16-C17 -149°; C6 on C8 equatorial; C4 on C13 equatorial,0.04
3,C1-C2-C3-C4 69°; C2-C3-C4-C5 28°; C5-C6-S7-H31 49°; C2-C3-N14-C15 152°; N14-C15-N16-C17 -151°; C6 on C8 equatorial; C4 on C13 equatorial,0.05
4,C1-C2-C3-C4 -98°; C2-C3-C4-C5 49°; C5-C6-S7-H31 177°; C2-C3-N14-C15 134°; N14-C15-N16-C17 80°; C6 on C8 equatorial; C4 on C13 equatorial,2.76
5,C1-C2-C3-C4 63°; C2-C3-C4-C5 34°; C5-C6-S7-H31 179°; C2-C3-N14-C15 80°; N14-C15-N16-C17 -154°; C6 on C8 equatorial; C4 on C13 equatorial,5.59

CC[C@@H]([C@@H]1C[C@H](S)[C@@H]2CCCC[C@@H]21)[N@]1[C@H](NC)[C@@H]1NO:

conformer,shape,ΔE (kcal/mol)
1,C1-C2-C3-C4 61°; C2-C3-C4-C5 174°; C5-C6-S7-H31 172°; C2-C3-N14-C15 149°; N14-C15-N16-C17 -158°; C6 on C8 axial; C4 on C13 equatorial,0.00
2,C1-C2-C3-C4 174°; C2-C3-C4-C5 28°; C5-C6-S7-H31 67°; C2-C3-N14-C15 160°; N14-C15-N16-C17 104°; C6 on C8 axial; C4 on C13 equatorial; hydrogen bond O20-H···N16 2.28 Å,2.31
3,C1-C2-C3-C4 -64°; C2-C3-C4-C5 -58°; C5-C6-S7-H31 -50°; C2-C3-N14-C15 122°; N14-C15-N16-C17 -161°; C6 on C8 axial; C4 on C13 equatorial; hydrogen bond N19-H···N16 2.21 Å,2.36
4,C1-C2-C3-C4 176°; C2-C3-C4-C5 25°; C5-C6-S7-H31 -50°; C2-C3-N14-C15 175°; N14-C15-N16-C17 -158°; C6 on C8 axial; C4 on C13 equatorial,3.59
5,C1-C2-C3-C4 -84°; C2-C3-C4-C5 35°; C5-C6-S7-H31 -51°; C2-C3-N14-C15 150°; N14-C15-N16-C17 -176°; C6 on C8 axial; C4 on C13 equatorial,4.47